Enthalpies of isomers, calculated (gas phase, 298.15 K)

C6H14N2OSi (±0.5 kcal/mol):

isomer	ΔH relative to the lowest isomer listed (kcal/mol)
C[Si](C)(C)[N@]1C[C@H]1C(N)=O	0.0
C[Si](C)(C)/C=N/CC(N)=O	6.5
C[Si](C)(C)C[C@](N)(O)C#N	9.4
C[Si](C)(C)[C@H]1N[C@@H]1C(N)=O	13.6
CC(=O)NCN(C)/C=C/[SiH3]	39.3
CC(=O)N/C=C\N(C)C[SiH3]	48.1

C3H7N5O2S (±0.5 kcal/mol):

isomer	ΔH relative to the lowest isomer listed (kcal/mol)
NCc1[nH]nnc1S(N)(=O)=O	0.0
CS(=O)(=O)[C@H](N)c1nnn[nH]1	6.7
NNc1c[nH]nc1S(N)(=O)=O	14.6
CS(=O)(=O)[C@H](N)n1cnnn1	14.8
NCCS(=O)(=O)c1nn[nH]n1	22.4
NNCS(=O)(=O)c1cn[nH]n1	33.8

C10H21N2PS (±0.2 kcal/mol):

isomer	ΔH relative to the lowest isomer listed (kcal/mol)
CN[C@H]1CC[C@H]2CN(P(C)C)CS[C@@H]21	0.0
CN[C@H]1CC[C@H]2CN(P(C)C)CS[C@H]21	0.0
CN[C@H]1CC[C@@H]2CN(P(C)C)CS[C@H]21	0.7
CN[C@H]1CC[C@@H]2CN(P(C)C)CS[C@@H]21	3.9

C5H8F3NO (±0.5 kcal/mol):

isomer	ΔH relative to the lowest isomer listed (kcal/mol)
CC(=O)C[C@H](N)C(F)(F)F	0.0
CO/C(C)=N/CC(F)(F)F	13.1
FC(F)(F)ONC1CCC1	56.0

C8H12OS (±0.2 kcal/mol):

isomer	ΔH relative to the lowest isomer listed (kcal/mol)
C=C(S)CO/C=C\C1CC1	0.0
C=C(S)CO/C=C/C1CC1	0.1

C14H17FN2OS (±0.3 kcal/mol):

isomer	ΔH relative to the lowest isomer listed (kcal/mol)
Fc1ccc(/C=N/[C@H]2CC[C@@H]3O[C@H](S)C[C@@H]3C2)nc1	0.0
Fc1ccc(/C=N/[C@H]2CC[C@@H]3O[C@@H](S)C[C@@H]3C2)nc1	0.4
Fc1ccc(/C=N/[C@H]2CC[C@@H]3O[C@H](S)C[C@H]3C2)nc1	0.9
Fc1ccc(/C=N/[C@H]2CC[C@H]3O[C@@H](S)C[C@H]3C2)nc1	1.1